**Computed conformers (isolated molecules, atoms numbered as in the SMILES, hydrogens last, from a machine-learned potential, ±0.4 kJ/mol)**

O=C/C(C[SiH3])=N\O

conformer,shape,energy above the lowest (kJ/mol)
1,O1-C2-C3-C4 -2°; C2-C3-C4-Si5 -82°; C3-N6-O7-H14 -180°,0.0
2,O1-C2-C3-C4 179°; C2-C3-C4-Si5 -78°; C3-N6-O7-H14 0°; hydrogen bond O7-H···O1 1.72 Å,9.2

14
O=C/C(C[SiH3])=N\O conformer 1, 0.0 kJ/mol
O -0.094 2.348 0.253
C -0.052 1.431 1.043
C 0.402 0.073 0.620
C 0.760 -0.134 -0.813
Si -0.751 -0.441 -1.895
N 0.487 -0.930 1.418
O 0.095 -0.619 2.723
H -0.335 1.560 2.092
H 1.425 -0.993 -0.897
H 1.275 0.751 -1.186
H -1.360 -1.730 -1.515
H -1.743 0.633 -1.709
H -0.333 -0.494 -3.309
H 0.224 -1.455 3.174

14
O=C/C(C[SiH3])=N\O conformer 2, 9.2 kJ/mol
O -0.458 -2.621 -0.582
C -0.688 -1.506 -0.145
C 0.343 -0.589 0.371
C -0.093 0.761 0.857
Si -0.421 1.957 -0.559
N 1.611 -0.860 0.417
O 2.028 -2.066 -0.045
H -1.722 -1.130 -0.111
H 0.691 1.173 1.492
H -0.995 0.669 1.466
H -0.979 3.219 -0.037
H 0.835 2.217 -1.283
H -1.394 1.342 -1.487
H 1.243 -2.565 -0.355

O=C/C(Cc1ccc(C(F)(F)F)cc1)=N/O

conformer,shape,energy above the lowest (kJ/mol)
1,O1-C2-C3-C4 -1°; C2-C3-C4-C5 -89°; C3-C4-C5-C6 -95°; C7-C8-C9-F10 -56°; C3-N15-O16-H24 179°,0.0
2,O1-C2-C3-C4 0°; C2-C3-C4-C5 -91°; C3-C4-C5-C6 -99°; C7-C8-C9-F10 130°; C3-N15-O16-H24 179°,0.0

O=C/C(Cc1ccc(C(F)(F)F)cc1)=N\O

conformer,shape,energy above the lowest (kJ/mol)
1,O1-C2-C3-C4 -7°; C2-C3-C4-C5 -75°; C3-C4-C5-C6 106°; C7-C8-C9-F10 -137°; C3-N15-O16-H24 -180°,0.0
2,O1-C2-C3-C4 -7°; C2-C3-C4-C5 -77°; C3-C4-C5-C6 -80°; C7-C8-C9-F10 -32°; C3-N15-O16-H24 -180°,0.0
3,O1-C2-C3-C4 7°; C2-C3-C4-C5 75°; C3-C4-C5-C6 -100°; C7-C8-C9-F10 -79°; C3-N15-O16-H24 -180°,0.0
4,O1-C2-C3-C4 8°; C2-C3-C4-C5 78°; C3-C4-C5-C6 82°; C7-C8-C9-F10 -159°; C3-N15-O16-H24 -180°,0.1
5,O1-C2-C3-C4 -1°; C2-C3-C4-C5 -176°; C3-C4-C5-C6 -88°; C7-C8-C9-F10 28°; C3-N15-O16-H24 -180°,6.1